# Chair cut from silver chloride, Ag20Cl20, computed

Root-mean-square spreads of the atoms along three axes (Å): as cut 5.0 × 3.2 × 2.7, relaxed 3.4 × 2.6 × 1.9

Energy released: 17.6 eV, ±2%


# Horse cut from different solids and heated, 1.5 ps at each temperature

| cut from | atoms | 300 K | 700 K | 1100 K | 1600 K | 2200 K |
| --- | --- | --- | --- | --- | --- | --- |
| lithium fluoride | Li28F28 | loses its shape without heat | loses its shape without heat | loses its shape without heat | loses its shape without heat | loses its shape without heat |
| silver | Ag54 | loses its shape without heat | loses its shape without heat | loses its shape without heat | loses its shape without heat | loses its shape without heat |
| diamond | C64H70 | holds its shape | holds its shape | holds its shape | holds its shape | bends but holds |
| gold | Au64 | loses its shape without heat | loses its shape without heat | loses its shape without heat | loses its shape without heat | loses its shape without heat |
| gallium nitride | Ga16N16 | bends but holds | loses a piece | breaks up | loses its order and sheds a piece | loses its order and sheds a piece |
| silver chloride | Ag31Cl31 | loses its shape without heat | loses its shape without heat | loses its shape without heat | loses its shape without heat | loses its shape without heat |
| table salt | Na28Cl28 | loses its shape without heat | loses its shape without heat | loses its shape without heat | loses its shape without heat | loses its shape without heat |
| silicon | H80Si71 | holds its shape | holds its shape | holds its shape | holds its shape | loses a piece |
| zinc oxide | Zn16O16 | loses its shape without heat | loses its shape without heat | loses its shape without heat | loses its shape without heat | loses its shape without heat |
| germanium | Ge49H60 | holds its shape | holds its shape | holds its shape | holds its shape | loses a piece |
| silicon carbide | C25H64Si26 | holds its shape | holds its shape | holds its shape | holds its shape | holds its shape |
| zinc sulfide | Zn20S20 | loses its shape without heat | loses its shape without heat | loses its shape without heat | loses its shape without heat | loses its shape without heat |
| copper | Cu66 | loses its shape without heat | loses its shape without heat | loses its shape without heat | loses its shape without heat | loses its shape without heat |
| calcium oxide | Ca27O27 | bends but holds | bends but holds | bends but holds | rearranges | loses its order |
| potassium bromide | K26Br26 | loses its shape without heat | loses its shape without heat | loses its shape without heat | loses its shape without heat | loses its shape without heat |
| magnesium oxide | Mg26O26 | bends but holds | bends but holds | bends but holds | bends but holds | rearranges |


# Stick-man cut from table salt, Na18Cl18

Root-mean-square spreads of the atoms along three axes (Å): as cut 6.6 × 2.6 × 1.4, relaxed 5.8 × 1.9 × 1.6

Energy released: 10.0 eV, ±2%